## Bonds broken and formed, calculated (gas phase, 298.15 K, bond dissociation enthalpies in kJ/mol, machine-learned potential, ±1.9 kJ/mol)

C=CCCC=CC(F)F + O -> C=CC(O)CC=CC(F)F + [H][H]; broken C-H in C=CCCC=CC(F)F 359.1, O-H in O 496.4; formed C-O in C=CC(O)CC=CC(F)F 344.8, H-H in [H][H] 435.4; ΔH 855.5 - 780.2 = 75.3 kJ/mol

O=C=C[N+](=O)[O-] + S -> O=C=CS + O=[NH+][O-]; broken C-N in O=C=C[N+](=O)[O-] 246.1, S-H in S 380.5; formed C-S in O=C=CS 323.0, N-H in O=[NH+][O-] 294.5; ΔH 626.6 - 617.5 = 9.1 kJ/mol

CSCC=NCN + [H][H] -> CSC + C=NCN; broken C-C in CSCC=NCN 348.1, H-H in [H][H] 435.4; formed C-H in CSC 391.1, C-H in C=NCN 405.2; ΔH 783.5 - 796.3 = -12.8 kJ/mol

CC(C)CC(=O)NCF + [H][H] -> C + CCCC(=O)NCF; broken C-C in CC(C)CC(=O)NCF 369.6, H-H in [H][H] 435.4; formed C-H in C 438.0, C-H in CCCC(=O)NCF 416.8; ΔH 805.0 - 854.8 = -49.8 kJ/mol